# Proton affinities, calculated (gas phase, 298.15 K, machine-learned potential, ±0.6 kcal/mol)

## COc1ccc(N(O)C(=O)O)cc1

| ion formed | atom | proton affinity (kcal/mol) |
| --- | --- | --- |
| COc1ccc(N(O)C(O)=[OH+])cc1 | O | 209.6 |
| C[OH+]c1ccc(N(O)C(=O)O)cc1 | O | 188.8 |
| COc1ccc(N(O)C(=O)[OH2+])cc1 | O | 179.6 |

## OB(O)c1ncc(COC=Nc2cc3ccccc3cn2)s1

| ion formed | atom | proton affinity (kcal/mol) |
| --- | --- | --- |
| OB(O)c1ncc(COC=Nc2cc3ccccc3c[nH+]2)s1 | N | 225.6 |
| OB(O)c1ncc(COC=[NH+]c2cc3ccccc3cn2)s1 | N | 224.5 |
| OB(O)c1[nH+]cc(COC=Nc2cc3ccccc3cn2)s1 | N | 222.7 |
| OB(O)c1ncc(C[OH+]C=Nc2cc3ccccc3cn2)s1 | O | 187.5 |
| OB([OH2+])c1ncc(COC=Nc2cc3ccccc3cn2)s1 | O | 181.6 |

## CC(=O)Nc1ccc(NC(C)=O)cc1

| ion formed | atom | proton affinity (kcal/mol) |
| --- | --- | --- |
| CC(=O)Nc1ccc(NC(C)=[OH+])cc1 | O | 214.6 |

## Cc1nc(C(=O)O)c[nH]1

| ion formed | atom | proton affinity (kcal/mol) |
| --- | --- | --- |
| Cc1[nH]cc(C(=O)O)[nH+]1 | N | 225.4 |
| Cc1nc(C(O)=[OH+])c[nH]1 | O | 210.5 |
| Cc1nc(C(=O)[OH2+])c[nH]1 | O | 190.5 |